Computed bond strengths of C#CC1(C#N)CCCN1 (gas phase, 298.15 K, ±0.5 kcal/mol)

bond	radicals formed	bond dissociation enthalpy (kcal/mol)
C-C	[C]#C + N#C[C]1CCCN1	101.8
C-C	C#C[C]1CCCN1 + [C]#N	95.5
C-H	[C]#CC1(C#N)CCCN1 + hydrogen atom, [H]	133.7
C-H	C#CC1(C#N)[CH]CCN1 + hydrogen atom, [H]	99.7
C-H	C#CC1(C#N)C[CH]CN1 + hydrogen atom, [H]	98.0
C-H	C#CC1(C#N)CC[CH]N1 + hydrogen atom, [H]	92.3
N-H	C#CC1(C#N)CCC[N]1 + hydrogen atom, [H]	96.3